# Electron affinities of radicals (computed, isolated molecules, 298.15 K, machine-learned potential, ±2 kJ/mol)

radical: anion, electron affinity (kJ/mol)
[C]#CC(N)C(=O)NCF: [C-]#CC(N)C(=O)NCF, 361.9
C#C[C](N)C(=O)NCF: C#C[C-](N)C(=O)NCF, 144.2
C#CC(N)C(=O)[N]CF: C#CC(N)C(=O)[N-]CF, 326.9
[C]#CC(N)C(=O)NCN: [C-]#CC(N)C(=O)NCN, 353.7
C#C[C](N)C(=O)NCN: C#C[C-](N)C(=O)NCN, 136.7
C#CC([NH])C(=O)NCN: C#CC([NH-])C(=O)NCN, 184.5
C#CC(N)C(=O)[N]CN: C#CC(N)C(=O)[N-]CN, 304.4
C#CC(N)C(=O)NC[NH]: C#CC(N)C(=O)NC[NH-], 155.0
[C]#CC(N)C(=O)NCS: [C-]#CC(N)C(=O)NCS, 358.7
C#C[C](N)C(=O)NCS: C#C[C-](N)C(=O)NCS, 150.2
C#CC(N)C(=O)[N]CS: C#CC(N)C(=O)[N-]CS, 328.1
C#CC(N)C(=O)NC[S]: C#CC(N)C(=O)NC[S-], 255.5